**Reaction enthalpies from bond strengths (computed, gas phase, 298.15 K, bond dissociation enthalpies in kcal/mol, machine-learned potential, ±0.5 kcal/mol)**

CCOC(=O)C1CCCC1 + Cl → CC(Cl)OC(=O)C1CCCC1 + [H][H]: ΔH 12.7 kcal/mol
  broken: C-H in CCOC(=O)C1CCCC1 97.7, Cl-H in Cl 103.0
  formed: C-Cl in CC(Cl)OC(=O)C1CCCC1 83.9, H-H in [H][H] 104.1